Heats of reaction (calculated, gas phase, 298.15 K, from a machine-learned potential, ±0.6 kcal/mol):

reaction: type | heat of reaction (kcal/mol) | Gibbs energy of reaction (kcal/mol)
- O=C(O)CC(F)(F)F → CC(F)(F)F + carbon dioxide (O=C=O): loss of carbon dioxide | -12.9 | -22.8
- O=C(O)CC(F)(F)F + chlorine (ClCl) → O=C(O)C(Cl)C(F)(F)F + hydrogen chloride (Cl): chlorination of a saturated carbon | -20.0 | -19.5
- O=C(O)CC(F)(F)F + methane (C) → CCC(F)(F)F + formic acid (O=CO): exchange of groups with methane | 3.8 | 1.9
- O=C(O)CC(F)(F)F + methane (C) → propionic acid (CCC(=O)O) + fluoroform (FC(F)F): exchange of groups with methane | 4.3 | 2.3
- O=C(O)CC(F)(F)F + methylamine (CN) → CNC(=O)CC(F)(F)F + water (O): condensation of the acid with methylamine | -8.4 | -7.9
- O=C(O)CC(F)(F)F + methanol (CO) → COC(=O)CC(F)(F)F + water (O): esterification with methanol | -5.3 | -4.1
- Cc1ccnc(O)c1F + chlorine (ClCl) → Oc1nccc(CCl)c1F + hydrogen chloride (Cl): chlorination of a saturated carbon | -24.8 | -23.9
- Cc1ccnc(O)c1F + nitric acid (O[N+](=O)[O-]) → Cc1cc([N+](=O)[O-])nc(O)c1F + water (O): nitration of the aromatic ring with nitric acid | -28.2 | -26.9
- Cc1ccnc(O)c1F + chlorine (ClCl) → Cc1c(Cl)cnc(O)c1F + hydrogen chloride (Cl): chlorination of the aromatic ring | -27.9 | -27.0
- Cc1ccnc(O)c1F + chlorine (ClCl) → Cc1cc(Cl)nc(O)c1F + hydrogen chloride (Cl): chlorination of the aromatic ring | -29.7 | -29.1
- Cc1ccnc(O)c1F + nitric acid (O[N+](=O)[O-]) → Cc1c([N+](=O)[O-])cnc(O)c1F + water (O): nitration of the aromatic ring with nitric acid | -25.9 | -23.9
- CC(C)(C)C1C=CCC1 + hydrogen chloride (Cl) → CC(C)(C)C1CCCC1Cl: addition of hydrogen chloride to the C=C bond | -14.0 | -3.2
- CC(C)(C)C1C=CCC1 + methane (C) → ethane (CC) + CC(C)C1C=CCC1: exchange of groups with methane | 4.4 | 2.8
- CC(C)(C)C1C=CCC1 + chlorine (ClCl) → CC(C)(CCl)C1C=CCC1 + hydrogen chloride (Cl): chlorination of a saturated carbon | -29.1 | -28.4
- CC(C)(C)C1C=CCC1 + bromine (BrBr) → CC(C)(C)C1CCC(Br)C1Br: addition of bromine to the C=C bond | -29.0 | -17.3
- CC(C)(C)C1C=CCC1 + methane (C) → isobutane (CC(C)C) + CC1C=CCC1: exchange of groups with methane | 4.1 | 1.8
- CC(C)(C)C1C=CCC1 + water (O) → CC(C)(C)C1CCC(O)C1: addition of water to the C=C bond | -8.6 | 2.7
- CC(C)(C)C1C=CCC1 + water (O) → CC(C)(C)C1CCCC1O: addition of water to the C=C bond | -8.3 | 3.0
- CC(C)(C)C1C=CCC1 + hydrogen chloride (Cl) → CC(C)(C)C1CCC(Cl)C1: addition of hydrogen chloride to the C=C bond | -14.4 | -3.6
- OB(O)CC(O)(O)O + methane (C) → CCB(O)O + OC(O)O: exchange of groups with methane | 12.0 | 8.9
- OB(O)CC(O)(O)O + chlorine (ClCl) → OB(O)C(Cl)C(O)(O)O + hydrogen chloride (Cl): chlorination of a saturated carbon | -26.8 | -26.3
- OB(O)CC(O)(O)O + methane (C) → CB(O)O + CC(O)(O)O: exchange of groups with methane | 3.7 | 0.3
- OB(O)CC(O)(O)O → OB(O)C=C(O)O + water (O): loss of water | 9.6 | -1.1
- CC(=O)OCC(C)CF + methane (C) → ethane (CC) + CC(CF)COC=O: exchange of groups with methane | 10.0 | 9.8
- CC(=O)OCC(C)CF + chlorine (ClCl) → CC(=O)OCC(CF)CCl + hydrogen chloride (Cl): chlorination of a saturated carbon | -27.6 | -27.0
- CC(=O)OCC(C)CF + methane (C) → ethane (CC) + CC(=O)OCCCF: exchange of groups with methane | 4.2 | 3.2
- CC(=O)OCC(C)CF + water (O) → acetic acid (CC(=O)O) + CC(CO)CF: hydrolysis of the C(=O)-O bond | 4.1 | 2.9
- CC(=O)OCC(C)CF + chlorine (ClCl) → CC(=O)OCC(C)C(F)Cl + hydrogen chloride (Cl): chlorination of a saturated carbon | -31.2 | -30.4
- CN(C)c1ccncc1 + chlorine (ClCl) → CN(C)c1ccnc(Cl)c1 + hydrogen chloride (Cl): chlorination of the aromatic ring | -31.6 | -31.2
- CN(C)c1ccncc1 + chlorine (ClCl) → CN(C)c1ccncc1Cl + hydrogen chloride (Cl): chlorination of the aromatic ring | -25.5 | -24.3
- CN(C)c1ccncc1 + chlorine (ClCl) → CN(CCl)c1ccncc1 + hydrogen chloride (Cl): chlorination of a saturated carbon | -32.2 | -31.4
- CN(C)c1ccncc1 + nitric acid (O[N+](=O)[O-]) → CN(C)c1ccnc([N+](=O)[O-])c1 + water (O): nitration of the aromatic ring with nitric acid | -30.4 | -29.4
- CN(C)c1ccncc1 + nitric acid (O[N+](=O)[O-]) → CN(C)c1ccncc1[N+](=O)[O-] + water (O): nitration of the aromatic ring with nitric acid | -24.2 | -22.2
- CSC(C)CC(C)(C)C + methane (C) → ethane (CC) + CSC(C)CC(C)C: exchange of groups with methane | 2.8 | 1.1
- CSC(C)CC(C)(C)C + methane (C) → CCC(C)(C)C + CCSC: exchange of groups with methane | 2.9 | 0.0
- CSC(C)CC(C)(C)C + chlorine (ClCl) → CSC(CCl)CC(C)(C)C + hydrogen chloride (Cl): chlorination of a saturated carbon | -29.7 | -29.4
- CSC(C)CC(C)(C)C + hydrogen peroxide (OO) → CC(CC(C)(C)C)S(C)=O + water (O): oxidation of the sulfur atom with hydrogen peroxide | -53.3 | -51.6
- CSC(C)CC(C)(C)C + chlorine (ClCl) → CSC(C)(Cl)CC(C)(C)C + hydrogen chloride (Cl): chlorination of a saturated carbon | -28.7 | -27.3
- OCCC1CCCC1F + methane (C) → CCC1CCCC1F + methanol (CO): exchange of groups with methane | 6.1 | 4.0
- OCCC1CCCC1F + chlorine (ClCl) → OCC(Cl)C1CCCC1F + hydrogen chloride (Cl): chlorination of a saturated carbon | -32.3 | -30.8
- OCCC1CCCC1F → C=CC1CCCC1F + water (O): loss of water | 8.8 | -2.4
- OCCC1CCCC1F → O=CCC1CCCC1F + hydrogen ([H][H]): loss of hydrogen from the alcohol | 16.0 | 7.3
- OCCC1CCCC1F + methane (C) → CC1CCCC1F + ethanol (CCO): exchange of groups with methane | 2.9 | 0.8
- OCCC1CCCC1F + chlorine (ClCl) → OCCC1CC(Cl)CC1F + hydrogen chloride (Cl): chlorination of a saturated carbon | -30.5 | -29.3
- CSc1nonc1NO + chlorine (ClCl) → ONc1nonc1SCCl + hydrogen chloride (Cl): chlorination of a saturated carbon | -24.5 | -23.6
- CSc1nonc1NO + hydrogen peroxide (OO) → CS(=O)c1nonc1NO + water (O): oxidation of the sulfur atom with hydrogen peroxide | -48.7 | -46.0
- N#CC(C=O)CC=O + hydrogen cyanide (C#N) → N#CC(O)CC(C#N)C=O: addition of hydrogen cyanide to the carbonyl group | -11.8 | -0.8
- N#CC(C=O)CC=O + hydroxylamine (NO) → N#CC(C=O)CC=NO + water (O): oxime formation | -12.4 | -10.6
- N#CC(C=O)CC=O + methanol (CO) → COC(O)CC(C#N)C=O: addition of methanol to the carbonyl group | -13.3 | 0.3
- N#CC(C=O)CC=O + hydrogen ([H][H]) → N#CC(CO)CC=O: hydrogenation of the C=O bond | -20.6 | -11.6
- N#CC(C=O)CC=O + hydrogen cyanide (C#N) → N#CC(O)C(C#N)CC=O: addition of hydrogen cyanide to the carbonyl group | -13.4 | -2.0
- N#CC(C=O)CC=O + water (O) → N#CC(C=O)CC(O)O: hydration of the carbonyl group | -8.4 | 3.8
- N#CC(C=O)CC=O + hydrogen peroxide (OO) → N#CC(CC=O)C(=O)O + water (O): oxidation of the C(=O)-H group with hydrogen peroxide | -87.3 | -85.6
- N#CC(C=O)CC=O + methylamine (CN) → CN=CCC(C#N)C=O + water (O): imine formation with methylamine | -6.2 | -4.8
- CC(=O)OCC1CCC1 + hydrogen ([H][H]) → CCCCCOC(C)=O: opening of the four-membered ring with hydrogen | -34.0 | -27.0
- CC(=O)OCC1CCC1 + methane (C) → methylcyclobutane (CC1CCC1) + methyl acetate (COC(C)=O): exchange of groups with methane | 5.2 | 3.0
- CC(=O)OCC1CCC1 + chlorine (ClCl) → CC(=O)OCC1CCC1Cl + hydrogen chloride (Cl): chlorination of a saturated carbon | -32.7 | -32.1
- CC(=O)OCC1CCC1 + chlorine (ClCl) → CC(=O)OCC1(Cl)CCC1 + hydrogen chloride (Cl): chlorination of a saturated carbon | -32.7 | -31.6
- CC(=O)OCC1CCC1 + water (O) → acetic acid (CC(=O)O) + hydroxymethylcyclobutane (OCC1CCC1): hydrolysis of the C(=O)-O bond | 4.4 | 3.1
- CC(=O)OCC1CCC1 + hydrogen ([H][H]) → CCC(C)COC(C)=O: opening of the four-membered ring with hydrogen | -35.3 | -28.0
- CC(=O)OCC1CCC1 + methane (C) → ethane (CC) + O=COCC1CCC1: exchange of groups with methane | 9.8 | 9.4
- S=CCC1CO1 + methane (C) → C=S + ethyloxirane (CCC1CO1): exchange of groups with methane | 7.1 | 6.2
- S=CCC1CO1 + chlorine (ClCl) → S=CCC1OC1Cl + hydrogen chloride (Cl): chlorination of a saturated carbon | -30.2 | -29.6
- S=CCC1CO1 + methane (C) → methyloxirane (CC1CO1) + CC=S: exchange of groups with methane | 1.3 | -0.4
- S=CCC1CO1 + chlorine (ClCl) → S=CCC1(Cl)CO1 + hydrogen chloride (Cl): chlorination of a saturated carbon | -30.9 | -30.1
- S=CCC1CO1 + water (O) → OCC(O)CC=S: opening of the epoxide with water | -22.9 | -12.4